Effects of one substituent, computed (gas phase, 298.15 K, ±0.5 kcal/mol)

Bond dissociation enthalpy:

{"substituent": "H", "molecule": "CSSCC=O", "product": "CS[S] + [CH2]C=O", "bond_dissociation_enthalpy_kcal_per_mol": 51.3}
{"substituent": "trifluoromethoxy", "molecule": "O=CCSSCOC(F)(F)F", "product": "[CH2]C=O + FC(F)(F)OCS[S]", "bond_dissociation_enthalpy_kcal_per_mol": 54.0}
{"substituent": "hydroxymethyl", "molecule": "O=CCSSCCO", "product": "[CH2]C=O + OCCS[S]", "bond_dissociation_enthalpy_kcal_per_mol": 54.2}
{"substituent": "vinyl", "molecule": "C=CCSSCC=O", "product": "C=CCS[S] + [CH2]C=O", "bond_dissociation_enthalpy_kcal_per_mol": 52.2}
{"substituent": "cyano", "molecule": "N#CCSSCC=O", "product": "N#CCS[S] + [CH2]C=O", "bond_dissociation_enthalpy_kcal_per_mol": 53.1}
{"substituent": "methoxy", "molecule": "COCSSCC=O", "product": "COCS[S] + [CH2]C=O", "bond_dissociation_enthalpy_kcal_per_mol": 54.5}
{"substituent": "carbamoyl", "molecule": "NC(=O)CSSCC=O", "product": "NC(=O)CS[S] + [CH2]C=O", "bond_dissociation_enthalpy_kcal_per_mol": 54.0}
{"substituent": "benzyl", "molecule": "O=CCSSCCc1ccccc1", "product": "[CH2]C=O + [S]SCCc1ccccc1", "bond_dissociation_enthalpy_kcal_per_mol": 51.7}

{"substituent": "formyl", "molecule": "CC(=O)OC(N)C(=O)NCC=O", "product": "CC(=O)OC([NH])C(=O)NCC=O + [H]", "bond_dissociation_enthalpy_kcal_per_mol": 103.8}
{"substituent": "vinyl", "molecule": "C=CCNC(=O)C(N)OC(C)=O", "product": "C=CCNC(=O)C([NH])OC(C)=O + [H]", "bond_dissociation_enthalpy_kcal_per_mol": 104.0}
{"substituent": "acetamido", "molecule": "CC(=O)NCNC(=O)C(N)OC(C)=O", "product": "CC(=O)NCNC(=O)C([NH])OC(C)=O + [H]", "bond_dissociation_enthalpy_kcal_per_mol": 104.3}
{"substituent": "cyclopropyl", "molecule": "CC(=O)OC(N)C(=O)NCC1CC1", "product": "CC(=O)OC([NH])C(=O)NCC1CC1 + [H]", "bond_dissociation_enthalpy_kcal_per_mol": 103.9}
{"substituent": "hydroxymethyl", "molecule": "CC(=O)OC(N)C(=O)NCCO", "product": "CC(=O)OC([NH])C(=O)NCCO + [H]", "bond_dissociation_enthalpy_kcal_per_mol": 104.8}
{"substituent": "H", "molecule": "CNC(=O)C(N)OC(C)=O", "product": "CNC(=O)C([NH])OC(C)=O + [H]", "bond_dissociation_enthalpy_kcal_per_mol": 105.2}
{"substituent": "cyano", "molecule": "CC(=O)OC(N)C(=O)NCC#N", "product": "CC(=O)OC([NH])C(=O)NCC#N + [H]", "bond_dissociation_enthalpy_kcal_per_mol": 104.6}
{"substituent": "nitro", "molecule": "CC(=O)OC(N)C(=O)NC[N+](=O)[O-]", "product": "CC(=O)OC([NH])C(=O)NC[N+](=O)[O-] + [H]", "bond_dissociation_enthalpy_kcal_per_mol": 103.8}
{"substituent": "ethyl", "molecule": "CCCNC(=O)C(N)OC(C)=O", "product": "CCCNC(=O)C([NH])OC(C)=O + [H]", "bond_dissociation_enthalpy_kcal_per_mol": 103.1}
{"substituent": "methylsulfonyl", "molecule": "CC(=O)OC(N)C(=O)NCS(C)(=O)=O", "product": "CC(=O)OC([NH])C(=O)NCS(C)(=O)=O + [H]", "bond_dissociation_enthalpy_kcal_per_mol": 102.7}
{"substituent": "acetyl", "molecule": "CC(=O)CNC(=O)C(N)OC(C)=O", "product": "CC(=O)CNC(=O)C([NH])OC(C)=O + [H]", "bond_dissociation_enthalpy_kcal_per_mol": 102.1}
{"substituent": "methyl", "molecule": "CCNC(=O)C(N)OC(C)=O", "product": "CCNC(=O)C([NH])OC(C)=O + [H]", "bond_dissociation_enthalpy_kcal_per_mol": 103.8}
{"substituent": "carbamoyl", "molecule": "CC(=O)OC(N)C(=O)NCC(N)=O", "product": "CC(=O)OC([NH])C(=O)NCC(N)=O + [H]", "bond_dissociation_enthalpy_kcal_per_mol": 103.5}
{"substituent": "aminomethyl", "molecule": "CC(=O)OC(N)C(=O)NCCN", "product": "CC(=O)OC([NH])C(=O)NCCN + [H]", "bond_dissociation_enthalpy_kcal_per_mol": 102.8}
{"substituent": "fluoro", "molecule": "CC(=O)OC(N)C(=O)NCF", "product": "CC(=O)OC([NH])C(=O)NCF + [H]", "bond_dissociation_enthalpy_kcal_per_mol": 103.1}
{"substituent": "methoxycarbonyl", "molecule": "COC(=O)CNC(=O)C(N)OC(C)=O", "product": "COC(=O)CNC(=O)C([NH])OC(C)=O + [H]", "bond_dissociation_enthalpy_kcal_per_mol": 104.3}
{"substituent": "benzyl", "molecule": "CC(=O)OC(N)C(=O)NCCc1ccccc1", "product": "CC(=O)OC([NH])C(=O)NCCc1ccccc1 + [H]", "bond_dissociation_enthalpy_kcal_per_mol": 104.2}
{"substituent": "trifluoromethyl", "molecule": "CC(=O)OC(N)C(=O)NCC(F)(F)F", "product": "CC(=O)OC([NH])C(=O)NCC(F)(F)F + [H]", "bond_dissociation_enthalpy_kcal_per_mol": 104.2}
{"substituent": "isopropyl", "molecule": "CC(=O)OC(N)C(=O)NCC(C)C", "product": "CC(=O)OC([NH])C(=O)NCC(C)C + [H]", "bond_dissociation_enthalpy_kcal_per_mol": 103.2}
{"substituent": "amino", "molecule": "CC(=O)OC(N)C(=O)NCN", "product": "CC(=O)OC([NH])C(=O)NCN + [H]", "bond_dissociation_enthalpy_kcal_per_mol": 104.2}
{"substituent": "acetoxy", "molecule": "CC(=O)OCNC(=O)C(N)OC(C)=O", "product": "CC(=O)OCNC(=O)C([NH])OC(C)=O + [H]", "bond_dissociation_enthalpy_kcal_per_mol": 101.8}
{"substituent": "bromo", "molecule": "CC(=O)OC(N)C(=O)NCBr", "product": "CC(=O)OC([NH])C(=O)NCBr + [H]", "bond_dissociation_enthalpy_kcal_per_mol": 104.4}
{"substituent": "methoxy", "molecule": "COCNC(=O)C(N)OC(C)=O", "product": "COCNC(=O)C([NH])OC(C)=O + [H]", "bond_dissociation_enthalpy_kcal_per_mol": 104.2}
{"substituent": "methylthio", "molecule": "CSCNC(=O)C(N)OC(C)=O", "product": "CSCNC(=O)C([NH])OC(C)=O + [H]", "bond_dissociation_enthalpy_kcal_per_mol": 103.6}
{"substituent": "phenyl", "molecule": "CC(=O)OC(N)C(=O)NCc1ccccc1", "product": "CC(=O)OC([NH])C(=O)NCc1ccccc1 + [H]", "bond_dissociation_enthalpy_kcal_per_mol": 103.3}
{"substituent": "tert-butyl", "molecule": "CC(=O)OC(N)C(=O)NCC(C)(C)C", "product": "CC(=O)OC([NH])C(=O)NCC(C)(C)C + [H]", "bond_dissociation_enthalpy_kcal_per_mol": 102.7}
{"substituent": "ethynyl", "molecule": "C#CCNC(=O)C(N)OC(C)=O", "product": "C#CCNC(=O)C([NH])OC(C)=O + [H]", "bond_dissociation_enthalpy_kcal_per_mol": 103.8}
{"substituent": "carboxy", "molecule": "CC(=O)OC(N)C(=O)NCC(=O)O", "product": "CC(=O)OC([NH])C(=O)NCC(=O)O + [H]", "bond_dissociation_enthalpy_kcal_per_mol": 104.4}
{"substituent": "hydroxy", "molecule": "CC(=O)OC(N)C(=O)NCO", "product": "CC(=O)OC([NH])C(=O)NCO + [H]", "bond_dissociation_enthalpy_kcal_per_mol": 102.9}
{"substituent": "mercapto", "molecule": "CC(=O)OC(N)C(=O)NCS", "product": "CC(=O)OC([NH])C(=O)NCS + [H]", "bond_dissociation_enthalpy_kcal_per_mol": 102.9}
{"substituent": "chloro", "molecule": "CC(=O)OC(N)C(=O)NCCl", "product": "CC(=O)OC([NH])C(=O)NCCl + [H]", "bond_dissociation_enthalpy_kcal_per_mol": 103.1}
{"substituent": "dimethylamino", "molecule": "CC(=O)OC(N)C(=O)NCN(C)C", "product": "CC(=O)OC([NH])C(=O)NCN(C)C + [H]", "bond_dissociation_enthalpy_kcal_per_mol": 103.7}

Imine formation with methylamine with CN:

{"substituent": "phenyl", "molecule": "COCC(C=O)Cc1ccccc1", "product": "CN=CC(COC)Cc1ccccc1 + O", "reaction_enthalpy_kcal_per_mol": -4.8}
{"substituent": "4-fluorophenyl", "molecule": "COCC(C=O)Cc1ccc(F)cc1", "product": "CN=CC(COC)Cc1ccc(F)cc1 + O", "reaction_enthalpy_kcal_per_mol": -4.4}
{"substituent": "ethynyl", "molecule": "C#CCC(C=O)COC", "product": "C#CCC(C=NC)COC + O", "reaction_enthalpy_kcal_per_mol": -4.8}
{"substituent": "carboxy", "molecule": "COCC(C=O)CC(=O)O", "product": "CN=CC(COC)CC(=O)O + O", "reaction_enthalpy_kcal_per_mol": -3.8}
{"substituent": "H", "molecule": "COCC(C)C=O", "product": "CN=CC(C)COC + O", "reaction_enthalpy_kcal_per_mol": -5.2}
{"substituent": "methoxymethyl", "molecule": "COCCC(C=O)COC", "product": "CN=CC(CCOC)COC + O", "reaction_enthalpy_kcal_per_mol": -3.8}